Deprotonation enthalpies (calculated, isolated molecules, 298.15 K, machine-learned potential, ±2 kJ/mol)

C#Cc1ccon1

ion formed,atom,deprotonation enthalpy (kJ/mol)
[C-]#Cc1ccon1,C,1527.3

O=C1CCCC1Oc1ccccc1

ion formed,atom,deprotonation enthalpy (kJ/mol)
O=C1[CH-]CCC1Oc1ccccc1,C,1486.5
O=C1CCC[C-]1Oc1ccccc1,C,1491.7

CC(O[N+](=O)[O-])c1ccc(N)cc1

ion formed,atom,deprotonation enthalpy (kJ/mol)
CC(O[N+](=O)[O-])c1ccc([NH-])cc1,N,1492.2

CC(=O)CC#CC[N+](=O)[O-]

ion formed,atom,deprotonation enthalpy (kJ/mol)
CC(=O)CC#C[CH-][N+](=O)[O-],C,1403.0
CC(=O)[CH-]C#CC[N+](=O)[O-],C,1431.1
[CH2-]C(=O)CC#CC[N+](=O)[O-],C,1498.0

C=CC(C)CCNC(C)=O

ion formed,atom,deprotonation enthalpy (kJ/mol)
C=CC(C)CC[N-]C(C)=O,N,1501.1
C=CC(C)CCNC([CH2-])=O,C,1571.1

Cc1ccc2ccc(CN)nc2c1

ion formed,atom,deprotonation enthalpy (kJ/mol)
Cc1ccc2ccc(C[NH-])nc2c1,N,1610.8